Bond dissociation enthalpies, computed (gas phase, 298.15 K, ±0.6 kcal/mol):

O=C(NCc1ccccc1)c1cccc(Br)c1

bond: radicals formed | bond dissociation enthalpy (kcal/mol)
- C-H: O=C(NCc1ccccc1)c1cc[c]c(Br)c1 + hydrogen atom ([H]) | 114.2
- C-H: O=C(NCc1ccccc1)c1c[c]cc(Br)c1 + hydrogen atom ([H]) | 112.9
- C-H: O=C(NCc1cc[c]cc1)c1cccc(Br)c1 + hydrogen atom ([H]) | 112.8
- C-H: O=C(NCc1c[c]ccc1)c1cccc(Br)c1 + hydrogen atom ([H]) | 112.5
- C-H: O=C(NCc1[c]cccc1)c1cccc(Br)c1 + hydrogen atom ([H]) | 112.4
- C-H: O=C(NCc1ccccc1)c1[c]c(Br)ccc1 + hydrogen atom ([H]) | 112.0
- C-H: O=C(NCc1ccccc1)c1[c]ccc(Br)c1 + hydrogen atom ([H]) | 111.6
- N-H: O=C([N]Cc1ccccc1)c1cccc(Br)c1 + hydrogen atom ([H]) | 106.1
- C-C: O=[C]NCc1ccccc1 + Brc1c[c]ccc1 | 101.1
- C-N: O=[C]c1cccc(Br)c1 + [NH]Cc1ccccc1 | 97.3
- C-C: [CH2]NC(=O)c1cccc(Br)c1 + phenyl radical ([c]1ccccc1) | 96.0
- C-N: [NH]C(=O)c1cccc(Br)c1 + benzyl radical ([CH2]c1ccccc1) | 82.6
- C-H: O=C(N[CH]c1ccccc1)c1cccc(Br)c1 + hydrogen atom ([H]) | 82.2
- C-Br: O=C(NCc1ccccc1)c1c[c]ccc1 + bromine atom ([Br]) | 81.9

O=C(NCc1ccccc1)c1cccc(F)c1

- C-F: O=C(NCc1ccccc1)c1c[c]ccc1 + fluorine atom ([F]) | 126.3
- C-H: O=C(NCc1ccccc1)c1cc[c]c(F)c1 + hydrogen atom ([H]) | 115.4
- C-H: O=C(NCc1ccccc1)c1[c]c(F)ccc1 + hydrogen atom ([H]) | 113.5
- C-H: O=C(NCc1ccccc1)c1c[c]cc(F)c1 + hydrogen atom ([H]) | 113.2
- C-H: O=C(NCc1cc[c]cc1)c1cccc(F)c1 + hydrogen atom ([H]) | 112.8
- C-H: O=C(NCc1c[c]ccc1)c1cccc(F)c1 + hydrogen atom ([H]) | 112.6
- C-H: O=C(NCc1[c]cccc1)c1cccc(F)c1 + hydrogen atom ([H]) | 112.4
- C-H: O=C(NCc1ccccc1)c1[c]ccc(F)c1 + hydrogen atom ([H]) | 111.8
- N-H: O=C([N]Cc1ccccc1)c1cccc(F)c1 + hydrogen atom ([H]) | 106.3
- C-C: O=[C]NCc1ccccc1 + Fc1c[c]ccc1 | 101.2
- C-N: O=[C]c1cccc(F)c1 + [NH]Cc1ccccc1 | 97.3
- C-C: [CH2]NC(=O)c1cccc(F)c1 + phenyl radical ([c]1ccccc1) | 95.9
- C-N: [NH]C(=O)c1cccc(F)c1 + benzyl radical ([CH2]c1ccccc1) | 82.5
- C-H: O=C(N[CH]c1ccccc1)c1cccc(F)c1 + hydrogen atom ([H]) | 82.4

O=C(NCc1ccccc1)c1cccc(O)c1

- C-H: O=C(NCc1ccccc1)c1cc[c]c(O)c1 + hydrogen atom ([H]) | 114.1
- C-H: O=C(NCc1[c]cccc1)c1cccc(O)c1 + hydrogen atom ([H]) | 113.3
- C-H: O=C(NCc1ccccc1)c1c[c]cc(O)c1 + hydrogen atom ([H]) | 112.9
- C-H: O=C(NCc1cc[c]cc1)c1cccc(O)c1 + hydrogen atom ([H]) | 112.8
- C-H: O=C(NCc1ccccc1)c1[c]c(O)ccc1 + hydrogen atom ([H]) | 112.7
- C-H: O=C(NCc1c[c]ccc1)c1cccc(O)c1 + hydrogen atom ([H]) | 112.5
- C-O: O=C(NCc1ccccc1)c1c[c]ccc1 + hydroxyl radical ([OH]) | 112.1
- C-H: O=C(NCc1ccccc1)c1[c]ccc(O)c1 + hydrogen atom ([H]) | 111.8
- N-H: O=C([N]Cc1ccccc1)c1cccc(O)c1 + hydrogen atom ([H]) | 106.4
- C-C: O=[C]NCc1ccccc1 + Oc1c[c]ccc1 | 101.9
- C-N: O=[C]c1cccc(O)c1 + [NH]Cc1ccccc1 | 97.2
- C-C: [CH2]NC(=O)c1cccc(O)c1 + phenyl radical ([c]1ccccc1) | 95.8
- O-H: [O]c1cccc(C(=O)NCc2ccccc2)c1 + hydrogen atom ([H]) | 88.5
- C-N: [NH]C(=O)c1cccc(O)c1 + benzyl radical ([CH2]c1ccccc1) | 82.5
- C-H: O=C(N[CH]c1ccccc1)c1cccc(O)c1 + hydrogen atom ([H]) | 82.0

O=C(O)CNC(=O)c1cccc(Br)c1

- C-H: O=C(O)CNC(=O)c1cc[c]c(Br)c1 + hydrogen atom ([H]) | 114.2
- C-H: O=C(O)CNC(=O)c1c[c]cc(Br)c1 + hydrogen atom ([H]) | 113.0
- C-H: O=C(O)CNC(=O)c1[c]c(Br)ccc1 + hydrogen atom ([H]) | 112.5
- O-H: [O]C(=O)CNC(=O)c1cccc(Br)c1 + hydrogen atom ([H]) | 112.1
- C-H: O=C(O)CNC(=O)c1[c]ccc(Br)c1 + hydrogen atom ([H]) | 111.9
- C-O: O=[C]CNC(=O)c1cccc(Br)c1 + hydroxyl radical ([OH]) | 111.2
- N-H: O=C(O)C[N]C(=O)c1cccc(Br)c1 + hydrogen atom ([H]) | 109.2
- C-C: O=[C]NCC(=O)O + Brc1c[c]ccc1 | 101.8
- C-N: [NH]CC(=O)O + O=[C]c1cccc(Br)c1 | 97.2
- C-N: [CH2]C(=O)O + [NH]C(=O)c1cccc(Br)c1 | 91.1
- C-C: O=[C]O + [CH2]NC(=O)c1cccc(Br)c1 | 86.1
- C-H: O=C(O)[CH]NC(=O)c1cccc(Br)c1 + hydrogen atom ([H]) | 83.9
- C-Br: O=C(O)CNC(=O)c1c[c]ccc1 + bromine atom ([Br]) | 81.8